**Computed dissociation curves (gas phase, molecules kept rigid in the shapes that they have in contact, zero with the same shapes far apart, from a machine-learned potential, ±0.004 eV)**

FCCBr and O, C···O:

distance (Å)  interaction energy (eV)
2.76          -0.063
2.96          -0.180
3.16          -0.205
3.36          -0.192
3.56          -0.166
3.86          -0.124
4.16          -0.091
4.66          -0.054
5.16          -0.033
6.16          -0.015
7.16          -0.007
9.16          -0.003

CC(C)(O)C#N and Nc1ccccc1, C···N:

distance (Å)  interaction energy (eV)
2.90          -0.198
3.10          -0.278
3.30          -0.298
3.50          -0.286
3.70          -0.260
4.00          -0.214
4.30          -0.170
4.80          -0.114
5.30          -0.077
6.30          -0.038
7.30          -0.021
9.30          -0.008

Br and CC=O, Br···O:

distance (Å)  interaction energy (eV)
2.93          -0.103
3.13          -0.219
3.33          -0.245
3.53          -0.230
3.73          -0.201
4.03          -0.153
4.33          -0.112
4.83          -0.067
5.33          -0.041
6.33          -0.018
7.33          -0.009
9.33          -0.003

O and C1CCCC1, O···C:

distance (Å)  interaction energy (eV)
3.00          -0.023
3.20          -0.066
3.40          -0.076
3.60          -0.071
3.80          -0.061
4.10          -0.044
4.40          -0.031
4.90          -0.017
5.40          -0.009
6.40          -0.003
7.40          -0.002
9.40          0.000

C=C[C@@H](O)Cl and Fc1ccccc1, Cl···C:

distance (Å)  interaction energy (eV)
3.30          -0.119
3.50          -0.196
3.70          -0.214
3.90          -0.204
4.10          -0.181
4.40          -0.141
4.70          -0.106
5.20          -0.065
5.70          -0.039
6.70          -0.015
7.70          -0.007
9.70          -0.002

O/C=C/[C@@H]1CO1 and CCO, H···O:

distance (Å)  interaction energy (eV)
1.44          -0.115
1.64          -0.318
1.84          -0.361
2.04          -0.339
2.24          -0.295
2.54          -0.226
2.84          -0.170
3.34          -0.106
3.84          -0.068
4.84          -0.033
5.84          -0.017
7.84          -0.008